Computed conformers (isolated molecules, atoms numbered as in the SMILES, hydrogens last, machine-learned potential, ±0.4 kJ/mol)

CN(C)CCCS(C)(=O)=O:

conformer,shape,ΔE (kJ/mol)
1,C1-N2-C4-C5 172°; N2-C4-C5-C6 -54°; C4-C5-C6-S7 177°; C5-C6-S7-C8 -178°,0.0
2,C1-N2-C4-C5 174°; N2-C4-C5-C6 -50°; C4-C5-C6-S7 -67°; C5-C6-S7-C8 92°,1.1
3,C1-N2-C4-C5 65°; N2-C4-C5-C6 54°; C4-C5-C6-S7 -164°; C5-C6-S7-C8 -64°,1.8
4,C1-N2-C4-C5 -74°; N2-C4-C5-C6 -56°; C4-C5-C6-S7 -78°; C5-C6-S7-C8 -178°,2.1
5,C1-N2-C4-C5 -164°; N2-C4-C5-C6 58°; C4-C5-C6-S7 82°; C5-C6-S7-C8 71°,4.6

COC(=O)CCCC(=O)OC:

conformer,shape,ΔE (kJ/mol)
1,C1-O2-C3-O4 -6°; O2-C3-C5-C6 -87°; C3-C5-C6-C7 -61°; C5-C6-C7-C8 77°; C6-C7-C8-O9 25°,0.0
2,C1-O2-C3-O4 0°; O2-C3-C5-C6 -175°; C3-C5-C6-C7 68°; C5-C6-C7-C8 178°; C6-C7-C8-O9 -3°,1.7
3,C1-O2-C3-O4 -1°; O2-C3-C5-C6 -89°; C3-C5-C6-C7 -65°; C5-C6-C7-C8 -70°; C6-C7-C8-O9 -7°,2.9
4,C1-O2-C3-O4 0°; O2-C3-C5-C6 -73°; C3-C5-C6-C7 -58°; C5-C6-C7-C8 -67°; C6-C7-C8-O9 -14°,3.0
5,C1-O2-C3-O4 1°; O2-C3-C5-C6 -172°; C3-C5-C6-C7 69°; C5-C6-C7-C8 175°; C6-C7-C8-O9 -93°,5.8

COC(=O)CCCC(C)C:

conformer,shape,ΔE (kJ/mol)
1,C1-O2-C3-O4 -1°; O2-C3-C5-C6 166°; C3-C5-C6-C7 -71°; C5-C6-C7-C8 176°; C6-C7-C8-C9 -176°,0.0
2,C1-O2-C3-O4 1°; O2-C3-C5-C6 -165°; C3-C5-C6-C7 70°; C5-C6-C7-C8 174°; C6-C7-C8-C9 63°,0.0
3,C1-O2-C3-O4 0°; O2-C3-C5-C6 180°; C3-C5-C6-C7 180°; C5-C6-C7-C8 -175°; C6-C7-C8-C9 -63°,0.9
4,C1-O2-C3-O4 1°; O2-C3-C5-C6 -155°; C3-C5-C6-C7 63°; C5-C6-C7-C8 57°; C6-C7-C8-C9 57°,1.5
5,C1-O2-C3-O4 1°; O2-C3-C5-C6 68°; C3-C5-C6-C7 55°; C5-C6-C7-C8 56°; C6-C7-C8-C9 -179°,1.8